Computed isomers of C8H14BNO7S (gas phase, 298.15 K, machine-learned potential, ±0.012 eV):

isomer	ΔH relative to the lowest isomer listed (eV)
NC[C@](O)(OC(=O)[C@@H]1CC[C@H](C(=O)O)S1)B(O)O	0.410
NC[C@](O)(OC(=O)[C@@H]1CC[C@@H](C(=O)O)S1)B(O)O	0.192
NC[C@](O)(OC(=O)[C@H]1CC[C@H](C(=O)O)S1)B(O)O	0.034
NC[C@](O)(OC(=O)[C@H]1CC[C@@H](C(=O)O)S1)B(O)O	0.000